Computed bond lengths and angles of C=C[C@H](NC(C)=O)OC/C=C\Oc1ccccc1 (gas phase, atoms numbered as in the SMILES, hydrogens last)

bond	length (Å)
C1=C2	1.330
C2-C3	1.500
C3-N4	1.456
N4-C5	1.357
C5-C6	1.509
C5=O7	1.221
C3-O8	1.399
O8-C9	1.432
C9-C10	1.493
C10=C11	1.333
C11-O12	1.361
O12-C13	1.379
C13:C14	1.389
C14:C15	1.389
C15:C16	1.393
C16:C17	1.389
C17:C18	1.392
C18:C13	1.389
C1-H19	1.080
C1-H20	1.079
C2-H21	1.083
C3-H22	1.093
N4-H23	1.005
C6-H24	1.088
C6-H25	1.088
C6-H26	1.088
C9-H27	1.088
C9-H28	1.091
C10-H29	1.080
C11-H30	1.083
C14-H31	1.082
C15-H32	1.081
C16-H33	1.080
C17-H34	1.081
C18-H35	1.081

angle	value (degrees)
C1-C2-C3	124.7
C2-C3-N4	110.7
C2-C3-O8	109.5
N4-C3-O8	109.2
C3-N4-C5	123.1
N4-C5-C6	115.6
N4-C5-O7	122.7
C6-C5-O7	121.7
C3-O8-C9	113.5
O8-C9-C10	112.5
C9-C10-C11	123.5
C10-C11-O12	121.2
C11-O12-C13	117.3
O12-C13-C14	116.7